## Computed tautomers (gas phase, 298.15 K, ±1.4 to 3 kJ/mol)

tautomer A: tautomer B; ΔH (A to B) (kJ/mol); ΔG (A to B) (kJ/mol)
OCCCSC(O)=CCCl: O=C(CCCl)SCCCO; -81; -79
OC(=CCCl)SCc1cccs1: O=C(CCCl)SCc1cccs1; -72; -71
OC(=CCF)SCc1ccc(C(F)(F)F)cc1: O=C(CCF)SCc1ccc(C(F)(F)F)cc1; -75; -75
OCC=C(O)SCBr: O=C(CCO)SCBr; -73; -72
OC(=CF)SCCl: O=C(CF)SCCl; -68; -69
O=CC(O)SCc1ccc(Cl)cc1: O=C(CO)SCc1ccc(Cl)cc1; -39; -40
OC=C(O)SCc1ccc(Cl)cc1: O=C(CO)SCc1ccc(Cl)cc1; -58; -59
OC(C=S)SCc1cccs1: O=C(CS)SCc1cccs1; -77; -79
OC(=CS)SCc1cccs1: O=C(CS)SCc1cccs1; -59; -61
[O-][N+](O)=C=C(O)SCc1cccs1: O=C(C[N+](=O)[O-])SCc1cccs1; -218; -216
O=[N+]([O-])C=C(O)SCc1cccs1: O=C(C[N+](=O)[O-])SCc1cccs1; -27; -32
O=C(C=[N+]([O-])O)SCc1cccs1: O=C(C[N+](=O)[O-])SCc1cccs1; -41; -42
OC(=Cc1ccc(Cl)cc1)SCc1ccco1: O=C(Cc1ccc(Cl)cc1)SCc1ccco1; -60; -60
OC(=Cc1ccco1)SCc1ccncc1: O=C(Cc1ccco1)SCc1ccncc1; -46; -47
OB(O)CSC(O)=Cc1cccs1: O=C(Cc1cccs1)SCB(O)O; -67; -66
O=C(O)C=C(O)SCCl: O=C(O)CC(=O)SCCl; -15; -21
O=C(C=C(O)O)SCCl: O=C(O)CC(=O)SCCl; -22; -28